Bond dissociation enthalpy by substituent, calculated (isolated molecules, 298.15 K, ±2 kJ/mol):

substituent: molecule; product; bond dissociation enthalpy (kJ/mol)
chloro: CC(=O)OC(CCl)c1ccco1; CC(=O)O[C](CCl)c1ccco1 + [H]; 359.8
hydroxy: CC(=O)OC(CO)c1ccco1; CC(=O)O[C](CO)c1ccco1 + [H]; 360.7
4-methylphenyl: CC(=O)OC(Cc1ccc(C)cc1)c1ccco1; CC(=O)O[C](Cc1ccc(C)cc1)c1ccco1 + [H]; 361.7
H: CC(=O)OC(C)c1ccco1; C[C](OC(C)=O)c1ccco1 + [H]; 362.1
formyl: CC(=O)OC(CC=O)c1ccco1; CC(=O)O[C](CC=O)c1ccco1 + [H]; 363.6
cyano: CC(=O)OC(CC#N)c1ccco1; CC(=O)O[C](CC#N)c1ccco1 + [H]; 363.9
isopropenyl: C=C(C)CC(OC(C)=O)c1ccco1; C=C(C)C[C](OC(C)=O)c1ccco1 + [H]; 367.0